**Conformers, calculated (isolated molecules, atoms numbered as in the SMILES, hydrogens last, from a machine-learned potential, ±0.004 eV)**

CN[C@@H]1C[C@H](N)C1:

| conformer | shape | energy above the lowest (eV) |
| --- | --- | --- |
| 1 | C1-N2-C3-C4 177°; C4-C5-N6-H16 73° | 0.000 |
| 2 | C1-N2-C3-C4 -66°; C4-C5-N6-H16 70° | 0.015 |
| 3 | C1-N2-C3-C4 178°; C4-C5-N6-H16 72° | 0.031 |
| 4 | C1-N2-C3-C4 178°; C4-C5-N6-H16 72° | 0.049 |
| 5 | C1-N2-C3-C4 42°; C4-C5-N6-H16 -178° | 0.062 |

19
CN[C@@H]1C[C@H](N)C1 conformer 1, 0.000 eV
C 1.641 -1.445 1.611
N 0.851 -1.461 0.388
C -0.205 -0.473 0.414
C -1.060 -0.345 -0.858
C -1.013 1.194 -0.666
N -0.874 2.109 -1.775
C 0.226 0.996 0.222
H 2.156 -0.487 1.688
H 1.041 -1.578 2.521
H 2.394 -2.228 1.571
H 0.442 -2.378 0.263
H -0.844 -0.562 1.304
H -0.463 -0.636 -1.724
H -2.029 -0.840 -0.890
H -1.861 1.519 -0.063
H -1.730 2.163 -2.312
H -0.148 1.789 -2.403
H 0.342 1.636 1.094
H 1.133 1.026 -0.384

19
CN[C@@H]1C[C@H](N)C1 conformer 2, 0.015 eV
C -1.552 1.984 -1.125
N -0.535 0.997 -1.454
C -0.509 -0.098 -0.518
C -0.094 0.109 0.967
C 0.643 -1.240 0.882
N 1.946 -1.299 1.524
C 0.650 -1.097 -0.651
H -1.471 2.376 -0.103
H -2.537 1.531 -1.233
H -1.489 2.819 -1.820
H 0.376 1.438 -1.463
H -1.472 -0.610 -0.569
H -0.866 0.230 1.724
H 0.637 0.917 1.044
H -0.031 -2.050 1.178
H 1.840 -1.266 2.530
H 2.399 -2.179 1.312
H 0.504 -1.983 -1.265
H 1.559 -0.578 -0.958

19
CN[C@@H]1C[C@H](N)C1 conformer 3, 0.031 eV
C -0.850 -0.440 -2.229
N -0.313 0.439 -1.200
C -0.834 0.123 0.121
C -0.198 1.032 1.189
C 0.856 -0.079 1.469
N 2.135 0.034 0.793
C -0.081 -1.073 0.748
H -0.470 -0.140 -3.203
H -1.946 -0.446 -2.263
H -0.516 -1.460 -2.040
H -0.554 1.397 -1.420
H -1.929 0.051 0.128
H 0.186 1.992 0.842
H -0.865 1.189 2.036
H 1.041 -0.285 2.522
H 2.673 0.795 1.188
H 1.966 0.262 -0.181
H 0.406 -1.761 0.059
H -0.707 -1.630 1.443

19
CN[C@@H]1C[C@H](N)C1 conformer 4, 0.049 eV
C 0.471 0.871 2.558
N 1.102 0.347 1.357
C 0.161 -0.365 0.523
C 0.695 -0.931 -0.804
C -0.629 -0.497 -1.460
N -0.533 0.084 -2.788
C -0.827 0.491 -0.296
H 1.217 1.347 3.189
H -0.260 1.628 2.273
H -0.052 0.106 3.147
H 1.854 -0.281 1.616
H -0.388 -1.139 1.079
H 0.979 -1.980 -0.847
H 1.505 -0.300 -1.171
H -1.363 -1.307 -1.388
H -0.312 -0.634 -3.468
H -1.427 0.471 -3.063
H -0.360 1.445 -0.543
H -1.833 0.645 0.088

CN[C@@H]1C[C@@H](N)C1:

| conformer | shape | energy above the lowest (eV) |
| --- | --- | --- |
| 1 | C1-N2-C3-C4 -82°; C4-C5-N6-H16 -76° | 0.000 |
| 2 | C1-N2-C3-C4 -68°; C4-C5-N6-H16 169° | 0.011 |
| 3 | C1-N2-C3-C4 171°; C4-C5-N6-H16 -72° | 0.055 |
| 4 | C1-N2-C3-C4 172°; C4-C5-N6-H16 50° | 0.057 |
| 5 | C1-N2-C3-C4 39°; C4-C5-N6-H16 -74° | 0.073 |

19
CN[C@@H]1C[C@@H](N)C1 conformer 1, 0.000 eV
C -2.564 -0.191 -0.626
N -1.532 0.400 0.210
C -0.269 0.542 -0.493
C 0.525 -0.784 -0.482
C 1.226 -0.295 0.813
N 2.633 -0.513 1.058
C 0.808 1.137 0.434
H -2.724 0.351 -1.568
H -3.504 -0.228 -0.080
H -2.284 -1.214 -0.877
H -1.835 1.314 0.522
H -0.388 1.020 -1.473
H 1.234 -0.825 -1.311
H -0.047 -1.710 -0.443
H 0.667 -0.628 1.684
H 2.812 -1.473 1.322
H 3.173 -0.328 0.222
H 1.596 1.623 -0.141
H 0.476 1.803 1.229

19
CN[C@@H]1C[C@@H](N)C1 conformer 2, 0.011 eV
C -0.932 2.520 -0.351
N 0.001 1.770 0.475
C 0.284 0.465 -0.064
C -0.806 -0.647 -0.108
C 0.287 -1.657 0.298
N 0.895 -2.238 -0.893
C 1.136 -0.474 0.805
H -0.464 2.727 -1.314
H -1.875 1.992 -0.542
H -1.158 3.473 0.123
H -0.380 1.666 1.408
H 0.729 0.586 -1.050
H -1.325 -0.839 -1.045
H -1.531 -0.503 0.695
H -0.001 -2.396 1.051
H 1.723 -2.763 -0.643
H 0.255 -2.888 -1.331
H 0.952 -0.284 1.864
H 2.208 -0.511 0.622

19
CN[C@@H]1C[C@@H](N)C1 conformer 3, 0.055 eV
C -1.487 -0.044 -2.234
N -0.157 -0.236 -1.678
C 0.101 0.622 -0.537
C 1.412 0.248 0.182
C 0.572 -0.523 1.237
N 0.876 -0.483 2.649
C -0.659 0.280 0.779
H -2.298 -0.164 -1.506
H -1.646 -0.750 -3.047
H -1.555 0.963 -2.646
H -0.037 -1.205 -1.410
H 0.011 1.654 -0.874
H 1.884 1.121 0.634
H 2.146 -0.301 -0.405
H 0.475 -1.570 0.949
H 1.717 -1.006 2.854
H 1.040 0.471 2.945
H -0.787 1.164 1.405
H -1.612 -0.241 0.702

19
CN[C@@H]1C[C@@H](N)C1 conformer 4, 0.057 eV
C -1.136 -1.511 1.895
N 0.160 -1.227 1.298
C 0.051 -0.495 0.063
C 1.361 0.023 -0.553
C 0.603 1.299 -1.009
N 0.068 1.298 -2.362
C -0.489 0.966 0.029
H -1.756 -0.618 2.046
H -1.684 -2.194 1.247
H -0.995 -2.001 2.856
H 0.724 -0.691 1.947
H -0.500 -1.118 -0.646
H 2.082 0.249 0.235
H 1.844 -0.580 -1.320
H 1.133 2.238 -0.860
H -0.467 0.455 -2.530
H 0.823 1.298 -3.037
H -1.517 1.146 -0.281
H -0.303 1.463 0.982

CN[C@H]1C[C@H](N)N(CO)[C@H]1Br:

| conformer | shape | energy above the lowest (eV) |
| --- | --- | --- |
| 1 | C1-N2-C3-C4 180°; C4-C5-N6-H20 174°; C5-N7-C8-O9 58°; N7-C8-O9-H24 59° | 0.000 |
| 2 | C1-N2-C3-C4 179°; C4-C5-N6-H20 74°; C5-N7-C8-O9 -79°; N7-C8-O9-H24 51°; hydrogen bond O9-H···N6 2.14 Å | 0.059 |
| 3 | C1-N2-C3-C4 179°; C4-C5-N6-H20 -65°; C5-N7-C8-O9 177°; N7-C8-O9-H24 -82° | 0.130 |
| 4 | C1-N2-C3-C4 175°; C4-C5-N6-H20 -69°; C5-N7-C8-O9 55°; N7-C8-O9-H24 59° | 0.138 |
| 5 | C1-N2-C3-C4 64°; C4-C5-N6-H20 -172°; C5-N7-C8-O9 59°; N7-C8-O9-H24 60° | 0.143 |

CN[C@H]1C[C@H](N)N(CO)[C@@H]1Br:

| conformer | shape | energy above the lowest (eV) |
| --- | --- | --- |
| 1 | C1-N2-C3-C4 175°; C4-C5-N6-H20 77°; C5-N7-C8-O9 -73°; N7-C8-O9-H24 55°; hydrogen bond O9-H···N6 2.12 Å | 0.000 |
| 2 | C1-N2-C3-C4 70°; C4-C5-N6-H20 -66°; C5-N7-C8-O9 62°; N7-C8-O9-H24 60° | 0.108 |
| 3 | C1-N2-C3-C4 69°; C4-C5-N6-H20 69°; C5-N7-C8-O9 177°; N7-C8-O9-H24 85° | 0.167 |
| 4 | C1-N2-C3-C4 -46°; C4-C5-N6-H20 -169°; C5-N7-C8-O9 -63°; N7-C8-O9-H24 -63° | 0.168 |
| 5 | C1-N2-C3-C4 69°; C4-C5-N6-H20 -67°; C5-N7-C8-O9 66°; N7-C8-O9-H24 86° | 0.200 |

CN[C@H]1C[C@@H](N)N(CO)[C@H]1Br:

| conformer | shape | energy above the lowest (eV) |
| --- | --- | --- |
| 1 | C1-N2-C3-C4 62°; C4-C5-N6-H20 47°; C5-N7-C8-O9 -45°; N7-C8-O9-H24 73°; hydrogen bond O9-H···N6 2.24 Å | 0.000 |
| 2 | C1-N2-C3-C4 62°; C4-C5-N6-H20 63°; C5-N7-C8-O9 -173°; N7-C8-O9-H24 -89° | 0.050 |
| 3 | C1-N2-C3-C4 62°; C4-C5-N6-H20 -76°; C5-N7-C8-O9 -169°; N7-C8-O9-H24 -91° | 0.076 |
| 4 | C1-N2-C3-C4 177°; C4-C5-N6-H20 48°; C5-N7-C8-O9 -46°; N7-C8-O9-H24 75°; hydrogen bond O9-H···N6 2.28 Å | 0.100 |
| 5 | C1-N2-C3-C4 176°; C4-C5-N6-H20 -76°; C5-N7-C8-O9 -170°; N7-C8-O9-H24 -93° | 0.171 |

CN[C@H]1C[C@H](NC(=O)[C@H]2CC[C@H](C#N)O[C@@H]2N)CO1:

| conformer | shape | energy above the lowest (eV) |
| --- | --- | --- |
| 1 | C1-N2-C3-C4 -60°; C4-C5-N6-C7 81°; C5-N6-C7-O8 -7°; N6-C7-C9-C10 123°; O15-C16-N17-H36 65°; C7 on C9 equatorial; C13 on C12 equatorial; N17 on C16 equatorial | 0.000 |
| 2 | C1-N2-C3-C4 178°; C4-C5-N6-C7 -53°; C5-N6-C7-O8 -1°; N6-C7-C9-C10 -176°; O15-C16-N17-H36 -57°; hydrogen bond N6-H···N17 2.17 Å | 0.047 |
| 3 | C1-N2-C3-C4 -61°; C4-C5-N6-C7 172°; C5-N6-C7-O8 -1°; N6-C7-C9-C10 -175°; O15-C16-N17-H36 -57°; hydrogen bond N6-H···N17 2.16 Å | 0.070 |
| 4 | C1-N2-C3-C4 171°; C4-C5-N6-C7 84°; C5-N6-C7-O8 1°; N6-C7-C9-C10 115°; O15-C16-N17-H36 64° | 0.128 |
| 5 | C1-N2-C3-C4 -176°; C4-C5-N6-C7 92°; C5-N6-C7-O8 4°; N6-C7-C9-C10 96°; O15-C16-N17-H36 -59° | 0.212 |